Conformers, calculated (isolated molecules, atoms numbered as in the SMILES, hydrogens last, machine-learned potential, ±0.1 kcal/mol):

**CCOCOc1cc(O)ccn1**

| conformer | shape | energy above the lowest (kcal/mol) |
| --- | --- | --- |
| 1 | C1-C2-O3-C4 179°; C2-O3-C4-O5 68°; O3-C4-O5-C6 78°; C4-O5-C6-C7 -170°; C7-C8-O9-H21 0° | 0.00 |
| 2 | C1-C2-O3-C4 175°; C2-O3-C4-O5 72°; O3-C4-O5-C6 180°; C4-O5-C6-C7 180°; C7-C8-O9-H21 0° | 0.22 |
| 3 | C1-C2-O3-C4 172°; C2-O3-C4-O5 76°; O3-C4-O5-C6 -101°; C4-O5-C6-C7 178°; C7-C8-O9-H21 0° | 0.30 |
| 4 | C1-C2-O3-C4 -174°; C2-O3-C4-O5 -71°; O3-C4-O5-C6 -179°; C4-O5-C6-C7 180°; C7-C8-O9-H21 -179° | 0.50 |

**CCOCOc1ccsc1CCO**

| conformer | shape | energy above the lowest (kcal/mol) |
| --- | --- | --- |
| 1 | C1-C2-O3-C4 174°; C2-O3-C4-O5 66°; O3-C4-O5-C6 71°; C4-O5-C6-C7 -10°; S9-C10-C11-C12 -106° | 0.00 |
| 2 | C1-C2-O3-C4 177°; C2-O3-C4-O5 66°; O3-C4-O5-C6 69°; C4-O5-C6-C7 -7°; S9-C10-C11-C12 -105° | 0.01 |
| 3 | C1-C2-O3-C4 178°; C2-O3-C4-O5 65°; O3-C4-O5-C6 70°; C4-O5-C6-C7 -9°; S9-C10-C11-C12 92° | 0.37 |
| 4 | C1-C2-O3-C4 -80°; C2-O3-C4-O5 -66°; O3-C4-O5-C6 -71°; C4-O5-C6-C7 9°; S9-C10-C11-C12 -97° | 2.89 |